Reaction enthalpies from bond strengths, calculated (gas phase, 298.15 K, bond dissociation enthalpies in kJ/mol, machine-learned potential, ±2 kJ/mol)

CC(=O)NC(C)OO + CCl → COO + CC(=O)NC(C)Cl
Broken: O-C in CC(=O)NC(C)OO 292.7, C-Cl in CCl 349.7
Formed: O-C in COO 284.6, C-Cl in CC(=O)NC(C)Cl 333.2
ΔH = 642.4 - 617.8 = 24.6 kJ/mol